## Bond strengths of CS(=O)(=O)c1ccc2ccc(C(=O)O)cc2n1, computed (gas phase, 298.15 K, from a machine-learned potential, ±3 kJ/mol)

bond: radicals formed, bond dissociation enthalpy (kJ/mol)
C-S: [CH3] + O=C(O)c1ccc2ccc([S](=O)=O)nc2c1, 306
C-S: C[S](=O)=O + O=C(O)c1ccc2cc[c]nc2c1, 315
C-C: CS(=O)(=O)c1ccc2cc[c]cc2n1 + O=[C]O, 445
C-O: CS(=O)(=O)c1ccc2ccc([C]=O)cc2n1 + [OH], 460
C-H: [CH2]S(=O)(=O)c1ccc2ccc(C(=O)O)cc2n1 + [H], 439
C-H: CS(=O)(=O)c1[c]cc2ccc(C(=O)O)cc2n1 + [H], 485
C-H: CS(=O)(=O)c1c[c]c2ccc(C(=O)O)cc2n1 + [H], 473
C-H: CS(=O)(=O)c1ccc2[c]cc(C(=O)O)cc2n1 + [H], 476
C-H: CS(=O)(=O)c1ccc2c[c]c(C(=O)O)cc2n1 + [H], 481
O-H: CS(=O)(=O)c1ccc2ccc(C([O])=O)cc2n1 + [H], 462
C-H: CS(=O)(=O)c1ccc2ccc(C(=O)O)[c]c2n1 + [H], 486